Relaxed molecules, calculated positions (Å). Atoms in no particular order

C1: at (-1.76, -2.50, -1.62)
H2: at (-2.00, 0.84, -2.07)
Cl3: at (-2.06, -3.99, -2.45)
C4: at (0.38, 1.54, 0.88)
H5: at (-1.05, -3.47, 0.15)
C6: at (-0.98, 1.19, 0.37)
H7: at (2.85, -0.04, -0.62)
H8: at (-1.06, 2.00, 2.26)
H9: at (-0.61, -1.33, 1.33)
H10: at (3.13, -0.04, 1.79)
C11: at (-2.04, -1.29, -2.26)
C12: at (-1.01, -1.33, 0.33)
C13: at (2.38, 0.74, 1.86)
N14: at (1.43, 0.60, 0.76)
C15: at (2.08, 0.72, -0.53)
C16: at (-1.79, -0.11, -1.58)
H17: at (1.35, 0.57, -1.32)
C18: at (-1.27, -0.11, -0.29)
H19: at (-2.44, -1.29, -3.26)
H20: at (2.56, 1.71, -0.67)
H21: at (1.85, 0.63, 2.80)
H22: at (0.66, 2.59, 0.83)
H23: at (-1.57, 2.02, 0.00)
N24: at (-0.68, 1.17, 1.82)
C25: at (-1.25, -2.52, -0.33)
H26: at (2.89, 1.72, 1.84)

Bonds of each atom but hydrogen, with their lengths:
C1: Cl3 1.73, C11 1.40, C25 1.39
Cl3: C1 1.73
C4: C6 1.49, N14 1.41, H22 1.09, N24 1.46
C6: C4 1.49, C18 1.49, H23 1.08, N24 1.48
C11: C1 1.40, C16 1.38, H19 1.08
C12: H9 1.08, C18 1.39, C25 1.38
C13: H10 1.08, N14 1.46, H21 1.08, H26 1.10
N14: C4 1.41, C13 1.46, C15 1.45
C15: H7 1.09, N14 1.45, H17 1.09, H20 1.11
C16: H2 1.09, C11 1.38, C18 1.39
C18: C6 1.49, C12 1.39, C16 1.39
N24: C4 1.46, C6 1.48, H8 1.01
C25: C1 1.39, H5 1.08, C12 1.38

Aromatic bonds: C1:C11, C1:C25, C11:C16, C12:C18, C12:C25, C16:C18

SMILES: CN(C)[C@@H]1N[C@@H]1c1ccc(Cl)cc1

Atoms in the order of the SMILES: C13, N14, C15, C4, N24, C6, C18, C12, C25, C1, Cl3, C11, C16

C1: at (-1.11, -0.67, -0.20)
H2: at (2.07, -0.16, 0.34)
H3: at (1.23, 0.55, 1.72)
Si4: at (-0.05, 0.90, -0.38)
C5: at (-0.36, -1.94, -0.45)
H6: at (0.03, -3.38, 2.27)
C7: at (0.28, -2.45, 1.76)
C8: at (-1.09, 2.32, 0.25)
Br9: at (-0.30, -2.41, -2.32)
H10: at (-0.47, 1.27, -2.79)
H11: at (1.31, -2.19, 2.03)
N12: at (0.25, -2.71, 0.33)
H13: at (-0.54, 3.26, 0.17)
H14: at (-0.38, -1.66, 2.10)
H15: at (-1.95, -0.60, -0.90)
H16: at (-2.01, 2.42, -0.34)
H17: at (-1.37, 2.18, 1.29)
H18: at (2.11, 1.58, 0.60)
C19: at (1.48, 0.69, 0.67)
H20: at (1.03, 0.38, -2.55)
C21: at (0.42, 1.19, -2.16)
H22: at (-1.52, -0.67, 0.81)
H23: at (0.98, 2.12, -2.25)

Bonds of each atom but hydrogen, with their lengths:
C1: Si4 1.90, C5 1.50, H15 1.10, H22 1.09
Si4: C1 1.90, C8 1.87, C19 1.87, C21 1.86
C5: C1 1.50, Br9 1.93, N12 1.25
C7: H6 1.09, H11 1.10, N12 1.45, H14 1.08
C8: Si4 1.87, H13 1.09, H16 1.10, H17 1.09
Br9: C5 1.93
N12: C5 1.25, C7 1.45
C19: H2 1.09, H3 1.09, Si4 1.87, H18 1.09
C21: Si4 1.86, H10 1.09, H20 1.09, H23 1.09

Double bond: C5=N12

N12=C5 E: C7 and Br9 on opposite sides

SMILES: C/N=C(/Br)C[Si](C)(C)C

Atoms in the order of the SMILES: C7, N12, C5, Br9, C1, Si4, C8, C19, C21

H1: at (-1.43, -2.38, -1.73)
C2: at (0.10, 1.12, 1.62)
C3: at (1.63, 0.62, -1.42)
H4: at (0.90, -1.34, -1.64)
H5: at (1.42, -0.52, 1.47)
H6: at (2.50, 0.44, -2.04)
C7: at (1.07, 0.31, 2.06)
N8: at (-0.53, 1.05, 0.37)
C9: at (0.75, -0.36, -1.20)
H10: at (1.49, 1.59, -0.98)
H11: at (-1.21, -1.23, -3.04)
H12: at (-1.47, 1.42, 0.37)
C13: at (-1.76, -0.32, -1.19)
O14: at (-2.67, 0.46, -1.07)
C15: at (-1.82, -1.46, -2.17)
H16: at (1.90, -0.31, 3.80)
N17: at (1.81, 0.53, 3.25)
H18: at (-0.19, 1.98, 2.21)
C19: at (-0.49, -0.19, -0.35)
H20: at (1.40, 1.25, 3.82)
H21: at (-2.85, -1.61, -2.49)
H22: at (-0.53, -1.05, 0.34)

Bonds of each atom but hydrogen, with their lengths:
C2: C7 1.34, N8 1.40, H18 1.08
C3: H6 1.08, C9 1.34, H10 1.07
C7: C2 1.34, H5 1.08, N17 1.42
N8: C2 1.40, H12 1.01, C19 1.43
C9: C3 1.34, H4 1.08, C19 1.51
C13: O14 1.20, C15 1.50, C19 1.53
O14: C13 1.20
C15: H1 1.09, H11 1.09, C13 1.50, H21 1.09
N17: C7 1.42, H16 1.01, H20 1.01
C19: N8 1.43, C9 1.51, C13 1.53, H22 1.10

Double bonds: C2=C7, C3=C9, C13=O14

C19 [C@@H]: H22, N8, C13 clockwise seen from C9
C2=C7 E: N8 and N17 on opposite sides

SMILES: C=C[C@@H](N/C=C/N)C(C)=O

Atoms in the order of the SMILES: C3, C9, C19, N8, C2, C7, N17, C13, C15, O14

H1: at (-0.17, 0.08, -1.51)
H2: at (-1.00, 1.12, 1.52)
C3: at (0.64, 0.18, -0.80)
C4: at (0.65, -2.21, -0.01)
H5: at (-1.48, -0.83, 0.42)
H6: at (1.22, -0.52, 1.14)
H7: at (1.59, -0.01, -1.29)
O8: at (-0.29, 3.72, -0.22)
C9: at (0.47, -0.76, 0.38)
O10: at (0.73, 1.55, -0.37)
S11: at (-0.61, 2.35, -0.09)
H12: at (1.61, -2.37, -0.49)
H13: at (0.56, -2.85, 0.86)
O14: at (-1.65, 1.75, -0.85)
Cl15: at (-0.62, -2.72, -1.16)
O16: at (-0.85, 2.09, 1.43)
O17: at (-0.79, -0.57, 1.03)

Bonds of each atom but hydrogen, with their lengths:
C3: H1 1.08, H7 1.09, C9 1.52, O10 1.44
C4: C9 1.51, H12 1.09, H13 1.08, Cl15 1.79
O8: S11 1.41
C9: C3 1.52, C4 1.51, H6 1.09, O17 1.43
O10: C3 1.44, S11 1.59
S11: O8 1.41, O10 1.59, O14 1.42, O16 1.56
O14: S11 1.42
Cl15: C4 1.79
O16: H2 0.99, S11 1.56
O17: H5 0.96, C9 1.43

Double bonds: O8=S11, S11=O14

C9 [C@@H]: H6, O17, C4 clockwise seen from C3

SMILES: O=S(=O)(O)OC[C@@H](O)CCl

Atoms in the order of the SMILES: O14, S11, O8, O16, O10, C3, C9, O17, C4, Cl15